## Geometry, calculated (isolated molecules, Å, at the energy minimum)

44
C13H20N4O6S
H 3.407 -3.196 -3.692
S 1.644 -0.849 1.859
C -1.669 -0.086 -0.357
C 1.840 -0.540 -1.611
O -0.295 2.140 0.950
C 1.356 -1.274 3.556
C -0.169 0.051 -0.056
C 2.451 -1.581 -2.424
C 0.587 -0.999 -0.882
H -2.518 -1.687 -2.771
C 1.859 2.270 2.907
C -2.091 0.465 -1.709
H -0.364 0.452 -4.499
H 3.150 -2.280 3.557
H 2.553 -0.170 -0.869
N -3.399 -0.023 -2.065
H -0.065 2.005 -1.067
N 0.641 1.699 3.081
H -3.666 -1.942 -1.637
H 1.567 0.318 -2.228
H -0.710 -0.878 1.858
H -3.782 0.516 -2.827
H 1.384 1.595 -0.111
H 2.284 -2.259 5.059
O 0.196 -2.138 -0.913
C 0.013 -0.166 1.469
C 0.299 1.501 -0.176
C 2.961 -2.436 -3.101
O -1.067 0.115 -2.637
H -2.177 1.557 -1.675
H 0.109 0.831 4.643
H -1.363 1.773 -3.848
C -1.251 0.687 -3.917
H -2.255 0.432 0.402
O 2.443 2.335 1.844
H 2.252 2.655 3.856
O 0.095 1.761 4.359
H -1.241 1.273 2.529
N -3.438 -1.394 -2.454
C -0.266 1.259 2.044
O 0.344 -0.976 4.169
N 2.388 -1.941 4.113
H -1.913 -1.147 -0.304
H -2.124 0.269 -4.422

Structure: C#CCC(=O)[C@]1(C[C@H](NN)OC)CO[C@H](N(O)C=O)[C@@H]1SC(N)=O

17
C5H8O3S
H -0.358 -1.387 -0.403
C 0.346 0.057 1.031
C -0.474 0.372 -2.495
C -1.112 1.312 -1.517
O 1.098 -2.022 1.997
C -0.765 -0.726 0.360
O 0.698 0.078 -2.460
O 2.300 -0.162 2.332
H 0.958 0.586 0.300
C 1.257 -0.844 1.819
H 2.828 -0.803 2.824
H -0.364 1.921 -1.017
H -1.282 -1.350 1.087
S -2.065 0.314 -0.343
H -1.161 -0.101 -3.217
H -1.846 1.948 -2.010
H -0.057 0.808 1.713

Structure: O=CCSCCC(=O)O

25
C9H14O2
C 1.228 3.332 -1.248
H 0.583 3.557 0.792
O 1.166 1.084 1.061
C 0.127 0.900 0.412
C 0.431 -3.938 0.936
H 1.951 2.546 -1.032
H 0.086 -4.950 0.782
H 0.802 3.142 -2.234
O 1.356 -1.440 1.367
H -1.748 -4.144 -0.446
H -1.416 -2.674 -1.363
H -1.052 1.811 -1.108
H -0.549 4.191 -0.390
H 1.557 -0.470 1.426
H 1.335 -3.783 1.504
C -0.657 2.076 -0.124
C 0.239 -1.534 0.655
C -1.514 -3.086 -0.359
H 1.765 4.278 -1.293
H -1.300 -0.534 -0.406
C -0.395 -0.426 0.168
H -2.357 -2.588 0.120
C -0.253 -2.903 0.432
H -1.527 2.185 0.532
C 0.139 3.370 -0.184

Structure: C=C(C)/C(O)=C/C(=O)CCC

32
C9H16N4O2S
H -2.308 1.058 -0.954
C -1.266 1.148 -1.280
H -0.050 1.074 2.771
C 0.917 -2.766 -0.590
H -2.060 -0.643 -2.693
O -0.122 -2.748 1.572
C -0.242 -2.303 0.250
H 0.319 -0.218 -1.752
N 0.900 -2.999 -1.868
C -0.592 2.250 -0.464
H 1.876 2.779 1.125
C 1.508 2.366 2.064
H -1.027 3.196 -0.788
H -1.737 1.594 1.234
C -0.660 -0.253 -1.258
C -0.427 -0.776 0.170
O 2.107 -2.950 -0.049
H -0.913 3.106 1.498
H -1.301 -0.572 0.791
C 0.333 1.428 1.814
H -1.136 -2.759 -0.170
N 2.197 -3.358 -2.160
H -1.090 -1.911 -2.385
C -0.797 2.117 1.049
N -1.593 -1.146 -1.950
N 2.926 -3.348 -1.149
H 0.472 2.302 -0.702
H 2.333 1.848 2.552
H -1.294 1.458 -2.328
H 1.191 3.188 2.706
S 1.032 -0.007 0.935
H 0.507 -2.158 2.010

Structure: C[C@H]1CCC[C@H](N)[C@@H]([C@H](O)c2nnno2)S1

27
C11H12ClF3
H 2.715 -0.229 1.742
C -0.076 0.386 -0.207
H 2.384 1.255 0.872
C -1.005 1.452 -2.706
H -0.935 -0.025 2.433
Cl 0.821 2.952 0.426
H -0.197 -2.173 1.388
H 0.673 -0.033 3.163
C -1.653 -1.631 -0.703
H 1.112 -2.168 0.195
H -1.315 1.832 -3.668
C 0.086 0.340 2.322
C -1.371 0.184 -2.295
H -0.081 3.278 -2.051
H 2.601 -0.252 -0.016
C -0.957 -0.330 -1.065
F -2.077 -1.629 0.567
H 0.072 1.424 2.371
C 0.114 1.730 -0.602
F -0.915 -2.729 -0.897
F -2.755 -1.806 -1.446
C 0.692 -0.184 1.014
C 2.184 0.193 0.889
H 1.455 -1.956 1.903
C -0.307 2.247 -1.822
C 0.744 -1.716 1.114
H -2.009 -0.413 -2.924

Structure: CC(C)(C)c1c(Cl)cccc1C(F)(F)F